Distorted molecules, calculated forces (eV/Å, ±0.009) and positions (Å). Atoms in the order of the SMILES, hydrogens last

CSCC(=O)/C=C\c1ccncc1:

Energy above the relaxed shape: 1.692 eV

atom  Fx (eV/Å)  Fy (eV/Å)  Fz (eV/Å)  x (Å)   y (Å)   z (Å)
C1    -1.709     -1.887     1.499      -3.743  1.159   -1.411
S2    1.679      0.531      0.886      -2.473  0.036   -1.898
C3    2.688      -3.246     -1.293     -1.127  0.785   -0.795
C4    -2.989     1.425      3.233      -1.404  0.360   0.609
O5    1.905      -1.529     -2.508     -2.083  1.103   1.403
C6    4.148      0.958      -2.330     -1.116  -1.004  1.154
C7    -1.106     -0.218     1.578      0.154   -1.528  1.050
C8    -0.089     -0.768     -1.610     1.441   -0.901  0.728
C9    1.728      7.456      2.090      2.354   -1.710  -0.020
C10   -0.288     -1.421     -0.653     3.573   -0.961  -0.333
N11   -2.323     -1.076     0.368      3.881   0.330   -0.134
C12   3.101      0.326      -0.638     2.848   0.994   0.483
C13   -3.944     -1.076     0.872      1.742   0.465   0.979
H14   -0.077     -0.043     -0.040     -4.643  0.807   -1.912
H15   0.405      0.212      -0.950     -3.962  1.100   -0.312
H16   0.575      1.977      -0.462     -3.582  2.129   -1.730
H17   -2.891     0.971      0.823      -0.042  0.327   -1.164
H18   -0.332     1.316      -0.187     -1.041  1.829   -0.883
H19   -1.708     -0.881     0.751      -1.852  -1.581  1.583
H20   -0.357     0.216      -0.180     0.315   -2.539  1.446
H21   -0.339     -3.616     -0.728     2.268   -2.701  -0.082
H22   0.232      -0.284     -0.011     4.344   -1.491  -0.868
H23   0.209      1.620      0.200      3.058   2.002   0.644
H24   1.481      -0.963     -0.708     0.939   1.102   1.495

CS/C=C/C=C/c1ccc(C)cc1:

Energy above the relaxed shape: 9.590 eV

atom  Fx (eV/Å)  Fy (eV/Å)  Fz (eV/Å)  x (Å)   y (Å)   z (Å)
C1    3.533      0.033      -2.653     5.710   -2.660  0.260
S2    1.736      -1.028     0.454      5.221   -1.099  -0.596
C3    -2.351     2.895      -2.639     3.660   -0.995  0.068
C4    -2.710     -7.754     17.158     2.738   -0.182  -0.706
C5    23.957     -9.957     18.736     1.135   -0.181  -0.155
C6    -21.523    12.887     -17.803    0.481   0.154   -0.952
C7    0.644      -1.821     -2.294     -1.000  0.655   -0.443
C8    -3.580     -0.831     2.503      -1.481  0.272   0.836
C9    1.348      3.781      -2.677     -2.920  0.338   1.178
C10   -0.652     -4.555     6.725      -3.731  1.186   0.218
C11   3.638      7.414      -1.305     -5.176  1.374   0.698
C12   -2.752     4.629      -7.307     -3.121  1.493   -0.881
C13   2.046      -2.320     5.127      -1.888  1.257   -1.415
H14   -0.518     0.303      1.313      5.661   -2.632  1.309
H15   0.371      0.087      0.311      5.141   -3.481  -0.191
H16   -3.292     0.115      0.271      6.928   -2.785  0.047
H17   -1.087     0.583      -0.587     3.645   -1.469  1.065
H18   2.223      4.031      -12.258    2.859   0.088   -1.535
H19   -1.451     0.738      -1.030     1.259   -0.627  0.865
H20   0.148      -1.390     0.255      0.709   0.816   -1.823
H21   0.949      0.494      -2.164     -1.055  -0.164  1.802
H22   0.616      -0.629     -0.779     -3.330  0.276   2.208
H23   -2.206     -4.159     1.852      -5.560  0.542   1.028
H24   -0.641     -0.500     -0.947     -5.750  1.919   -0.024
H25   -0.037     -2.035     -0.460     -5.137  2.260   1.459
H26   1.053      -1.490     1.758      -3.776  2.149   -1.664
H27   0.537      0.479      -1.562     -1.635  1.430   -2.403

CC(=O)CCOCOC[SiH3]:

Energy above the relaxed shape: 2.344 eV

atom  Fx (eV/Å)  Fy (eV/Å)  Fz (eV/Å)  x (Å)   y (Å)   z (Å)
C1    0.026      -0.011     0.017      1.157   1.140   -1.968
C2    -0.121     0.155      0.045      -0.300  1.021   -1.624
O3    0.087      -0.091     -0.113     -0.996  1.991   -1.418
C4    -0.031     0.020      0.020      -0.871  -0.386  -1.598
C5    0.439      0.350      0.099      -2.168  -0.522  -0.817
O6    -0.759     -4.023     -0.405     -1.989  -0.726  0.578
C7    -2.950     9.407      -5.845     -1.326  0.066   1.388
O8    1.112      -2.094     0.970      -0.020  0.366   1.192
C9    1.893      -0.435     0.293      0.562   -0.712  1.923
Si10  0.140      -0.165     0.081      2.431   -0.618  1.762
H11   0.004      -0.001     -0.004     1.396   0.532   -2.840
H12   0.021      -0.003     -0.008     1.741   0.755   -1.132
H13   -0.007     -0.007     0.003      1.416   2.179   -2.148
H14   -0.008     -0.016     0.019      -1.059  -0.649  -2.644
H15   0.010      -0.025     -0.012     -0.123  -1.088  -1.229
H16   0.023      -0.003     0.122      -2.713  -1.399  -1.155
H17   0.033      0.122      0.198      -2.785  0.363   -0.986
H18   -0.559     -0.934     2.924      -1.734  0.238   2.306
H19   0.538      -2.275     1.691      -1.756  1.302   0.849
H20   0.044      -0.026     -0.031     0.193   -1.672  1.549
H21   0.054      0.028      -0.052     0.271   -0.646  2.979
H22   0.044      0.007      -0.004     3.022   -1.705  2.567
H23   -0.011     0.005      -0.005     2.824   -0.798  0.350
H24   -0.024     0.012      -0.002     2.926   0.684   2.241

COC(=O)CN(C)/C=C\C(F)F:

Energy above the relaxed shape: 9.123 eV

atom  Fx (eV/Å)  Fy (eV/Å)  Fz (eV/Å)  x (Å)   y (Å)   z (Å)
C1    -4.130     -0.392     0.036      1.729   -2.885  0.746
O2    9.458      -7.157     13.830     1.526   -1.487  0.834
C3    -8.904     -4.364     -15.814    0.999   -0.808  0.111
O4    -0.284     1.567      0.732      0.473   -1.422  -0.907
C5    -5.273     10.226     6.934      0.955   0.482   0.085
N6    4.394      0.292      -7.073     -0.084  1.359   -0.503
C7    2.765      -0.837     -1.517     0.552   1.621   -1.918
C8    0.078      2.369      1.372      -1.438  1.322   -0.684
C9    -1.704     1.467      -3.736     -2.249  1.036   0.341
C10   16.692     1.775      -1.965     -2.027  0.179   1.364
F11   -0.136     -0.421     -1.605     -1.373  0.935   2.584
F12   -13.243    -7.240     6.813      -2.887  -0.335  1.870
H13   1.062      -0.447     -3.243     2.074   -3.105  -0.176
H14   0.598      0.218      1.745      2.437   -3.267  1.410
H15   1.654      0.657      0.453      0.694   -3.386  0.765
H16   1.840      1.486      -0.536     1.876   0.926   0.218
H17   1.863      -1.381     -1.178     0.469   0.813   1.190
H18   -3.380     -1.699     0.337      1.708   2.153   -1.890
H19   0.542      1.161      2.293      0.595   0.656   -2.619
H20   -0.835     1.240      0.855      0.016   2.160   -2.687
H21   0.383      -1.801     0.929      -1.768  2.118   -1.441
H22   -1.248     0.578      -0.180     -3.275  1.206   0.185
H23   -2.192     2.706      0.517      -1.102  -0.731  1.120